## Conformers of CO[C@@H]1CCC=C1C (computed, gas phase, atoms numbered as in the SMILES, hydrogens last, machine-learned potential, ±0.4 kJ/mol)

{"conformer": "1", "shape": "C1-O2-C3-C4 -71°", "energy_above_the_lowest_kj_per_mol": 0.00}
{"conformer": "2", "shape": "C1-O2-C3-C4 60°", "energy_above_the_lowest_kj_per_mol": 2.28}
{"conformer": "3", "shape": "C1-O2-C3-C4 -148°", "energy_above_the_lowest_kj_per_mol": 5.14}
{"conformer": "4", "shape": "C1-O2-C3-C4 61°", "energy_above_the_lowest_kj_per_mol": 5.86}